# Geometry, calculated (isolated molecules, Å, at the energy minimum)

22
C6H6N4O6
C -0.298 -0.828 0.952
O -1.685 1.307 -0.207
O 0.107 -3.092 -0.836
H -1.355 -0.820 0.709
O 1.376 0.549 -0.019
H 0.769 -0.230 -2.298
C 0.521 -0.284 -0.200
H -0.863 -0.672 -1.766
C -0.107 1.200 2.236
C 0.478 -2.307 -1.688
H 1.341 -3.667 -2.922
N 1.139 -2.691 -2.803
N -0.326 3.407 2.244
O -1.540 3.472 -0.149
H 1.483 -2.030 -3.471
O 0.459 1.676 3.327
N 0.287 3.128 3.290
H 0.011 -1.846 1.167
N -1.328 2.369 0.310
O -0.051 -0.102 2.161
C 0.202 -0.817 -1.579
C -0.621 2.278 1.541

Structure: NC(=O)CC(=O)COc1onnc1[N+](=O)[O-]

24
C7H10BrClN2O3
C -0.631 2.038 0.880
C 0.211 0.756 1.022
H -1.465 2.071 1.568
H 0.217 4.059 0.529
C -0.884 -1.549 -1.770
Cl -0.271 -0.186 2.495
C 0.391 3.147 1.083
H -1.012 2.102 -0.136
H 1.891 1.297 2.282
C 1.641 1.288 1.222
N 0.156 -0.081 -0.134
O 1.254 -2.423 -1.124
C 0.105 -2.656 -1.467
N -0.361 -3.913 -1.618
Br 0.411 3.740 2.982
O -2.116 -0.104 -0.318
H -0.515 -1.033 -2.658
H 0.256 -4.678 -1.413
H 0.951 -0.683 -0.325
C -1.026 -0.519 -0.655
H -1.318 -4.098 -1.847
O 1.614 2.618 0.719
H 2.385 0.731 0.661
H -1.882 -1.924 -1.978

Structure: NC(=O)CC(=O)N[C@@]1(Cl)CO[C@H](Br)C1

18
C5H6F3NO2S
C 0.651 0.807 -0.319
O 1.634 -0.899 -1.669
H -0.117 1.573 -0.409
H 1.243 -1.836 1.824
F -1.892 1.066 1.711
S 1.048 0.541 2.498
H 1.611 1.306 -0.202
C 0.425 -0.038 0.909
C -1.953 -0.018 0.947
H -0.185 -0.469 -3.307
O -0.813 -0.733 0.933
C 0.750 -0.073 -1.558
C 1.520 -0.865 1.440
F -2.921 -0.799 1.384
H 2.476 -0.797 0.943
H -1.007 0.673 -2.314
F -2.301 0.401 -0.285
N -0.172 0.160 -2.525

Structure: NC(=O)C[C@@]1(OC(F)(F)F)CS1

33
C11H18ClNOS
H 2.118 0.031 2.584
H 1.436 -0.876 -1.441
C -1.242 -1.353 0.477
C 2.050 0.634 0.492
H -3.427 2.097 0.458
H 0.449 2.537 -0.532
H -1.457 -0.183 -2.021
H 3.266 -0.852 1.585
H 1.437 -2.118 0.561
H -2.174 1.994 1.648
C -1.553 1.945 -0.325
C 0.582 0.459 -0.014
S 1.186 1.045 -2.709
H 2.744 0.495 -0.336
H -0.311 -0.032 1.888
C 2.272 -0.410 1.599
N -2.457 1.981 0.688
H -1.488 -2.120 1.214
C -0.103 1.836 0.093
C 0.624 -0.141 -1.448
H -2.101 -0.681 0.421
H 2.221 1.641 0.870
H 0.028 1.721 -2.767
H -1.909 -2.486 -1.226
H -0.431 -1.318 -2.877
C 1.172 -1.426 1.358
O -1.901 2.012 -1.492
H -0.217 -2.719 -0.846
C -1.009 -1.966 -0.895
C -0.632 -0.884 -1.898
H 0.004 2.164 1.129
Cl 0.855 -2.452 2.787
C -0.032 -0.573 0.976

Structure: NC(=O)C[C@@]12CC[C@@H](Cl)[C@@H]1CCC[C@H]2S

33
C11H18ClNOS
H -1.482 -1.240 -1.953
C 0.982 0.391 1.089
H -0.991 -0.488 2.886
C 2.480 -0.601 -1.254
Cl -3.610 -0.632 -1.321
C -1.830 -0.435 -1.314
C -1.178 0.472 2.397
H 3.014 -2.567 -1.044
C -1.969 0.262 1.115
O 2.896 0.541 -1.333
H 0.598 -0.943 -2.093
H -2.233 1.237 0.698
H -1.761 1.066 3.101
C -1.384 0.934 -1.851
S 1.761 -1.063 1.889
H -1.129 -1.587 0.394
H 0.723 1.316 3.005
C -1.191 -0.544 0.072
H 0.914 -1.956 -0.697
H -0.312 2.153 -0.406
H 4.286 -1.484 -1.430
C -0.113 1.298 -1.050
H -2.910 -0.246 1.319
C 1.012 -0.941 -1.082
H -0.072 2.162 1.689
N 3.300 -1.678 -1.410
H 1.854 0.983 0.809
C 0.217 0.044 -0.204
H 0.641 -1.736 2.173
H -2.175 1.663 -1.688
C 0.139 1.171 2.097
H 0.731 1.560 -1.681
H -1.207 0.887 -2.923

Structure: NC(=O)C[C@@]12CC[C@H](Cl)[C@@H]1CCC[C@H]2S

29
C9H16N2O2
H 0.672 0.136 2.383
H 1.305 -2.620 -2.827
H -1.813 0.157 0.635
C -0.961 1.503 2.771
C -0.673 -1.525 -1.222
O 2.371 0.175 -1.861
H 0.729 -1.510 0.413
C -0.345 -1.356 0.257
C -0.731 0.036 0.747
N 1.956 -1.954 -2.458
H 2.934 -2.093 -2.635
N -0.086 2.270 3.473
C -0.408 0.202 2.228
C 0.050 -0.475 -2.076
H -0.436 -2.538 -1.549
H -0.874 -0.603 2.802
C 1.559 -0.695 -2.114
C -0.031 1.104 -0.090
O -2.119 1.834 2.604
H -0.366 2.095 0.222
H -1.749 -1.394 -1.366
H -0.288 -0.578 -3.112
H 0.886 2.038 3.532
H -0.864 -2.117 0.844
H 0.281 1.665 -2.146
H -0.404 3.154 3.826
H -1.351 1.108 -1.787
H 1.046 1.050 0.089
C -0.292 0.930 -1.583

Structure: NC(=O)C[C@H]1CC[C@@H](C(N)=O)CC1